# Calculated bond dissociation enthalpies of COc1cccc2ccc(CO)cc12 (isolated molecules, 298.15 K, from a machine-learned potential, ±2 kJ/mol)

bond	radicals formed	bond dissociation enthalpy (kJ/mol)
C-H	COc1cc[c]c2ccc(CO)cc12 + hydrogen atom ([H])	477
C-H	COc1cccc2ccc(CO)[c]c12 + hydrogen atom ([H])	476
C-H	COc1cccc2c[c]c(CO)cc12 + hydrogen atom ([H])	474
C-H	COc1cccc2[c]cc(CO)cc12 + hydrogen atom ([H])	473
C-H	COc1[c]ccc2ccc(CO)cc12 + hydrogen atom ([H])	472
C-H	COc1c[c]cc2ccc(CO)cc12 + hydrogen atom ([H])	471
O-H	COc1cccc2ccc(C[O])cc12 + hydrogen atom ([H])	441
C-O	methoxy radical (C[O]) + OCc1ccc2ccc[c]c2c1	430
C-C	COc1cccc2cc[c]cc12 + [CH2]O	417
C-H	[CH2]Oc1cccc2ccc(CO)cc12 + hydrogen atom ([H])	410
C-H	COc1cccc2ccc([CH]O)cc12 + hydrogen atom ([H])	346
C-O	[CH2]c1ccc2cccc(OC)c2c1 + hydroxyl radical ([OH])	338
C-O	methyl radical ([CH3]) + [O]c1cccc2ccc(CO)cc12	249